## Conformers, computed (isolated molecules, atoms numbered as in the SMILES, hydrogens last, ±0.1 kcal/mol)

### C[S@@](=O)COCOCC1CCC1

conformer  shape                                                                                      relative energy (kcal/mol)
1          C1-S2-C4-O5 65°; S2-C4-O5-C6 98°; C4-O5-C6-O7 -62°; O5-C6-O7-C8 -72°; C6-O7-C8-C9 176°     0.00
2          C1-S2-C4-O5 180°; S2-C4-O5-C6 90°; C4-O5-C6-O7 68°; O5-C6-O7-C8 69°; C6-O7-C8-C9 -176°     0.94
3          C1-S2-C4-O5 172°; S2-C4-O5-C6 -96°; C4-O5-C6-O7 64°; O5-C6-O7-C8 71°; C6-O7-C8-C9 176°     1.17
4          C1-S2-C4-O5 -54°; S2-C4-O5-C6 -92°; C4-O5-C6-O7 -71°; O5-C6-O7-C8 176°; C6-O7-C8-C9 -178°  2.08
5          C1-S2-C4-O5 176°; S2-C4-O5-C6 -79°; C4-O5-C6-O7 -65°; O5-C6-O7-C8 -70°; C6-O7-C8-C9 178°   2.09

### C[S@@](=O)COCOC[C@@H]1CO1

conformer  shape                                                                                      relative energy (kcal/mol)
1          C1-S2-C4-O5 -48°; S2-C4-O5-C6 -133°; C4-O5-C6-O7 120°; O5-C6-O7-C8 -65°; C6-O7-C8-C9 -69°  0.00
2          C1-S2-C4-O5 -174°; S2-C4-O5-C6 87°; C4-O5-C6-O7 62°; O5-C6-O7-C8 -134°; C6-O7-C8-C9 68°    1.36
3          C1-S2-C4-O5 67°; S2-C4-O5-C6 177°; C4-O5-C6-O7 63°; O5-C6-O7-C8 66°; C6-O7-C8-C9 -147°     1.40
4          C1-S2-C4-O5 180°; S2-C4-O5-C6 90°; C4-O5-C6-O7 71°; O5-C6-O7-C8 67°; C6-O7-C8-C9 73°       1.62
5          C1-S2-C4-O5 -52°; S2-C4-O5-C6 -170°; C4-O5-C6-O7 -62°; O5-C6-O7-C8 -75°; C6-O7-C8-C9 67°   1.68